**Electron affinities of radicals, calculated (gas phase, 298.15 K, ±0.02 eV)**

radical: anion, electron affinity (eV)
[O]C1COCOC1: [O-]C1COCOC1, 2.361
C=CCC=CC=CB([O])O: C=CCC=CC=CB([O-])O, 3.068